**Reaction enthalpies from bond strengths, calculated (gas phase, 298.15 K, bond dissociation enthalpies in kJ/mol, from a machine-learned potential, ±2 kJ/mol)**

CC(=O)CC#CCC#N + [H][H] -> CC(C)=O + C#CCC#N; broken C-C in CC(=O)CC#CCC#N 499, H-H in [H][H] 435; formed C-H in CC(C)=O 403, C-H in C#CCC#N 562; ΔH 934 - 965 = -31 kJ/mol

CC(=O)CC#CCC(=O)O + BrBr -> CC(=O)CC#CBr + O=C(O)CBr; broken C-C in CC(=O)CC#CCC(=O)O 502, Br-Br in BrBr 192; formed C-Br in CC(=O)CC#CBr 401, C-Br in O=C(O)CBr 260; ΔH 694 - 661 = 33 kJ/mol

CC(=O)CC#CCF + F -> FCF + C#CCC(C)=O; broken C-C in CC(=O)CC#CCF 516, F-H in F 570; formed C-F in FCF 501, C-H in C#CCC(C)=O 559; ΔH 1086 - 1060 = 26 kJ/mol

CC(=O)CC#CCN + C -> CC + NCC#CCC=O; broken C-C in CC(=O)CC#CCN 357, C-H in C 438; formed C-C in CC 377, C-H in NCC#CCC=O 376; ΔH 795 - 753 = 42 kJ/mol

CC(=O)CC#CCOC(C)=O + Cl -> CC(=O)OCl + CC#CCC(C)=O; broken O-C in CC(=O)CC#CCOC(C)=O 315, Cl-H in Cl 431; formed O-Cl in CC(=O)OCl 197, C-H in CC#CCC(C)=O 381; ΔH 746 - 578 = 168 kJ/mol